# Computed isomers (gas phase, 298.15 K)

## C18H24N4O (±1.4 kJ/mol)

isomer	relative enthalpy (kJ/mol)
O[C@H](c1cccc2cccnc12)[C@@]1(N[C@@H]2CCCN2)CCCN1	2
O[C@H](c1cccc2cccnc12)[C@]1(N[C@@H]2CCCN2)CCCN1	5
O[C@H](c1cccc2cccnc12)[C@@]1(N[C@H]2CCCN2)CCCN1	0
O[C@H](c1cccc2cccnc12)[C@]1(N[C@H]2CCCN2)CCCN1	3

## C3H3FN2O4 (±0.8 kJ/mol)

isomer	relative enthalpy (kJ/mol)
O=C(C[N+](=O)[O-])O/N=C/F	4
O=C(C[N+](=O)[O-])O/N=C\F	0

## C6H4FNO (±1.7 kJ/mol)

isomer	relative enthalpy (kJ/mol)
O=Cc1cccc(F)n1	0
O=Cc1ccc(F)nc1	2
O=Cc1cc(F)ccn1	19
Cc1oc(F)cc1C#N	69
O=Cc1ccnc(F)c1	9
O=Cc1ccc(F)cn1	25

## C9H17N3 (±2 kJ/mol)

isomer	relative enthalpy (kJ/mol)
C1CC23CCN[C@H]2CNC[C@@H]3N1	31
C1CC[C@]23C[C@H]2NCN[C@H]3NC1	111
C1C[C@H]2[C@H]3NCN[C@H]3CN[C@@H]2C1	36
Cn1cncc1NCC(C)(C)C	0

## C6H12O4 (±1.9 kJ/mol)

isomer	relative enthalpy (kJ/mol)
CC[C@H](O)C(=O)OCCO	97
COC(=O)CC(OC)OC	164
COCOC(=O)CCCO	137
CC[C@H](O)[C@@H](O)CC(=O)O	44
OCC[C@H](O)[C@H](O)[C@H]1CO1	243
CCCC(O)(O)OC(C)=O	6
O=C(CCO)[C@H](O)CCO	130
CCC(O)(O)CCC(=O)O	0
COCCC(O)(O)[C@H]1CO1	245
COC(=O)C(C)(OC)OC	175
COC[C@H](CO)OC(C)=O	141
CC(=O)CC(O)(O)CCO	78

## C10H12N2O3S (±1.1 kJ/mol)

isomer	relative enthalpy (kJ/mol)
CS(=O)(=O)[C@H]1C(=O)N[C@@H]1c1ccc(N)cc1	0
CS(=O)(=O)[C@H]1C(=O)N[C@H]1c1ccc(N)cc1	13